Electron affinities of radicals, computed (gas phase, 298.15 K, from a machine-learned potential, ±0.02 eV)

radical: anion | electron affinity (eV)
N#C[CH]NC(=O)CO: N#C[CH-]NC(=O)CO | 2.005
N#CC[N]C(=O)CO: N#CC[N-]C(=O)CO | 3.818
N#CCNC(=O)[CH]O: N#CCNC(=O)[CH-]O | 1.584
N#CCNC(=O)C[O]: N#CCNC(=O)C[O-] | 2.999
[NH]C(=O)CNC(=O)CF: [NH-]C(=O)CNC(=O)CF | 3.489
NC(=O)[CH]NC(=O)CF: NC(=O)[CH-]NC(=O)CF | 1.689
NC(=O)C[N]C(=O)CF: NC(=O)C[N-]C(=O)CF | 3.564
NC(=O)CNC(=O)[CH]F: NC(=O)CNC(=O)[CH-]F | 2.021
[NH]C(=O)CNC(=O)CO: [NH-]C(=O)CNC(=O)CO | 3.471
NC(=O)[CH]NC(=O)CO: NC(=O)[CH-]NC(=O)CO | 1.802
NC(=O)C[N]C(=O)CO: NC(=O)C[N-]C(=O)CO | 3.644
NC(=O)CNC(=O)[CH]O: NC(=O)CNC(=O)[CH-]O | 1.454
NC(=O)CNC(=O)C[O]: NC(=O)CNC(=O)C[O-] | 2.983
N[CH]C(=O)NCO: N[CH-]C(=O)NCO | 1.273
NCC(=O)[N]CO: NCC(=O)[N-]CO | 3.143
NCC(=O)NC[O]: NCC(=O)NC[O-] | 2.697
NC[CH]C(=O)NCC=O: NC[CH-]C(=O)NCC=O | 1.872
NCCC(=O)[N]CC=O: NCCC(=O)[N-]CC=O | 3.123
NCCC(=O)N[CH]C=O: NCCC(=O)N[CH-]C=O | 1.849